Bond strengths, calculated (isolated molecules, 298.15 K, ±0.02 eV)

CP(C)CCC(F)Cl:

| bond | radicals formed | bond dissociation enthalpy (eV) |
| --- | --- | --- |
| C-P | methyl radical ([CH3]) + C[P]CCC(F)Cl | 3.230 |
| C-P | C[P]C + [CH2]CC(F)Cl | 3.160 |
| C-C | [CH2]P(C)C + [CH2]C(F)Cl | 3.698 |
| C-C | [CH2]CP(C)C + F[CH]Cl | 3.941 |
| C-F | CP(C)CC[CH]Cl + fluorine atom ([F]) | 4.863 |
| C-Cl | CP(C)CC[CH]F + chlorine atom ([Cl]) | 3.734 |
| C-H | [CH2]P(C)CCC(F)Cl + hydrogen atom ([H]) | 4.231 |
| C-H | CP(C)[CH]CC(F)Cl + hydrogen atom ([H]) | 4.148 |
| C-H | CP(C)C[CH]C(F)Cl + hydrogen atom ([H]) | 4.244 |
| C-H | CP(C)CC[C](F)Cl + hydrogen atom ([H]) | 4.253 |

C=CC(=O)N=[N+]=[N-]:

| bond | radicals formed | bond dissociation enthalpy (eV) |
| --- | --- | --- |
| C-C | vinyl radical ([CH]=C) + [N-]=[N+]=N[C]=O | 4.397 |
| C-N | C=C[C]=O + [N]=[N+]=[N-] | 3.388 |
| C-H | [CH]=CC(=O)N=[N+]=[N-] + hydrogen atom ([H]) | 4.853 |
| C-H | C=[C]C(=O)N=[N+]=[N-] + hydrogen atom ([H]) | 4.884 |

CC(=O)CC1CN1C#N:

| bond | radicals formed | bond dissociation enthalpy (eV) |
| --- | --- | --- |
| C-C | methyl radical ([CH3]) + N#CN1CC1C[C]=O | 3.728 |
| C-C | acetyl radical (C[C]=O) + [CH2]C1CN1C#N | 3.514 |
| C-C | [CH2]C(C)=O + N#CN1[CH]C1 | 4.042 |
| C-N | CC(=O)CC1C[N]1 + [C]#N | 4.651 |
| C-H | [CH2]C(=O)CC1CN1C#N + hydrogen atom ([H]) | 4.186 |
| C-H | CC(=O)[CH]C1CN1C#N + hydrogen atom ([H]) | 3.959 |
| C-H | CC(=O)C[C]1CN1C#N + hydrogen atom ([H]) | 4.584 |
| C-H | CC(=O)CC1[CH]N1C#N + hydrogen atom ([H]) | 4.629 |

COCC1C=C(C#N)C1:

| bond | radicals formed | bond dissociation enthalpy (eV) |
| --- | --- | --- |
| C-O | methyl radical ([CH3]) + N#CC1=CC(C[O])C1 | 3.671 |
| C-O | methoxy radical (C[O]) + [CH2]C1C=C(C#N)C1 | 3.707 |
| C-C | [CH2]OC + N#CC1=C[CH]C1 | 3.243 |
| C-C | COCC1C=[C]C1 + [C]#N | 5.819 |
| C-H | [CH2]OCC1C=C(C#N)C1 + hydrogen atom ([H]) | 4.193 |
| C-H | CO[CH]C1C=C(C#N)C1 + hydrogen atom ([H]) | 4.091 |
| C-H | COC[C]1C=C(C#N)C1 + hydrogen atom ([H]) | 3.758 |
| C-H | COCC1[C]=C(C#N)C1 + hydrogen atom ([H]) | 4.902 |
| C-H | COCC1[CH]C(C#N)=C1 + hydrogen atom ([H]) | 4.040 |